# Fish of single atoms of C, C15, calculated

Start (Å):
C 3.80 -0.07 0.03
C 2.72 0.58 0.07
C 1.51 1.30 -0.09
C 0.32 1.84 -0.01
C -0.83 1.25 0.06
C -1.94 0.32 0.05
C -2.85 -0.61 0.02
C -3.92 -1.31 0.09
C -3.96 0.01 -0.06
C -3.98 1.35 0.02
C -2.94 0.61 0.07
C -0.89 -1.23 -0.06
C 0.21 -1.89 0.07
C 1.55 -1.28 -0.02
C 2.64 -0.53 0.02

Relaxed: C15
Energy released: 29.9 eV, ±2%

Relaxed positions (Å):
C 3.45 -0.74 0.05
C 2.80 0.44 0.08
C 1.98 1.39 0.09
C 0.64 1.51 0.08
C -0.59 1.47 0.06
C -1.91 1.04 0.03
C -2.19 -0.43 -0.02
C -3.56 -0.77 -0.06
C -4.49 0.08 -0.04
C -4.23 1.41 0.00
C -3.06 1.86 0.04
C -1.12 -1.31 -0.03
C 0.01 -1.81 -0.03
C 1.30 -2.19 -0.02
C 2.41 -1.60 0.01